Reaction energies (calculated, gas phase, 298.15 K, from a machine-learned potential, ±0.5 kcal/mol)

reaction	type	ΔH (kcal/mol)	ΔG (kcal/mol)
ClCNCCl + water (O) ⇌ OCNCCl + hydrogen chloride (Cl)	exchange of chlorine for hydroxyl	0.2	1.2
ClCNCCl + chlorine (ClCl) ⇌ ClCNC(Cl)Cl + hydrogen chloride (Cl)	chlorination of a saturated carbon	-26.7	-25.9
FCNCC(F)(F)F + chlorine (ClCl) ⇌ FC(Cl)NCC(F)(F)F + hydrogen chloride (Cl)	chlorination of a saturated carbon	-28.9	-28.2
FCNCC(F)(F)F + chlorine (ClCl) ⇌ FCNC(Cl)C(F)(F)F + hydrogen chloride (Cl)	chlorination of a saturated carbon	-25.2	-24.3
FCNCC1CC1 + methane (C) ⇌ methylcyclopropane (CC1CC1) + CNCF	exchange of groups with methane	5.0	3.1
FCNCC1CC1 + hydrogen ([H][H]) ⇌ CCCCNCF	opening of the three-membered ring with hydrogen	-35.4	-27.7
FCNCF + chlorine (ClCl) ⇌ FCNC(F)Cl + hydrogen chloride (Cl)	chlorination of a saturated carbon	-29.1	-28.7
N#CCNCBr + methane (C) ⇌ hydrogen cyanide (C#N) + CCNCBr	exchange of groups with methane	5.0	4.4
N#CCNCBr + chlorine (ClCl) ⇌ N#CC(Cl)NCBr + hydrogen chloride (Cl)	chlorination of a saturated carbon	-24.3	-23.8
N#CCNCC(N)=O + water (O) ⇌ NC(=O)CNCC(N)=O	addition of water to the C≡N bond	-19.0	-7.1
N#CCNCC(N)=O + methane (C) ⇌ CCNCC#N + formamide (NC=O)	exchange of groups with methane	8.1	5.5
N#CCNCC=O + hydrogen peroxide (OO) ⇌ N#CCNCC(=O)O + water (O)	oxidation of the C(=O)-H group with hydrogen peroxide	-88.1	-86.9
N#CCNCC=O + methanol (CO) ⇌ COC(O)CNCC#N	addition of methanol to the carbonyl group	-14.7	-1.5
N#CCNCCN + chlorine (ClCl) ⇌ N#CCNCC(N)Cl + hydrogen chloride (Cl)	chlorination of a saturated carbon	-36.0	-35.3
N#CCNCCN + methane (C) ⇌ acetonitrile (CC#N) + CNCCN	exchange of groups with methane	2.0	0.9